**Enthalpies of isomers of C3H4O4 (computed, gas phase, 298.15 K, machine-learned potential, ±0.007 eV)**

isomer: ΔH relative to the lowest isomer listed (eV)
- CC(=O)O/C=[O+]\[O-]: 0.000
- CC(=O)O/C=[O+]/[O-]: 0.081